**Molecules in contact, computed (gas phase, best geometry found, against the relaxed molecules far apart, ±0.004 eV)**

pair: energy gained on contact (eV); closest contact
CC(=O)O with Cc1ccccc1: 0.255; H···C 2.49 Å
C/N=C(/C)[SiH3] with CC=O: 0.256; H···O 2.64 Å